## Calculated bond lengths and angles (isolated molecules, atoms numbered as in the SMILES, hydrogens last)

### C=C(C)C/N=C\C1CC1

| bond | length (Å) |
| --- | --- |
| C1=C2 | 1.333 |
| C2-C3 | 1.500 |
| C2-C4 | 1.507 |
| C4-N5 | 1.453 |
| N5=C6 | 1.272 |
| C6-C7 | 1.476 |
| C7-C8 | 1.513 |
| C8-C9 | 1.491 |
| C9-C7 | 1.512 |

| angle | value (degrees) |
| --- | --- |
| C1-C2-C3 | 122.5 |
| C1-C2-C4 | 123.4 |
| C3-C2-C4 | 114.1 |
| C2-C4-N5 | 114.7 |
| C4-N5-C6 | 118.2 |
| N5-C6-C7 | 129.3 |
| C6-C7-C8 | 117.1 |
| C6-C7-C9 | 116.7 |
| C8-C7-C9 | 59.1 |
| C7-C8-C9 | 60.4 |
| C8-C9-C7 | 60.5 |

### CO[C@@H]1C[C@H]([C@@H](NC(=O)c2ccccn2)c2cccnc2)CCS1

| bond | length (Å) |
| --- | --- |
| C1-O2 | 1.416 |
| O2-C3 | 1.396 |
| C3-C4 | 1.513 |
| C4-C5 | 1.527 |
| C5-C6 | 1.545 |
| C6-N7 | 1.451 |
| N7-C8 | 1.346 |
| C8=O9 | 1.223 |
| C8-C10 | 1.505 |
| C10:C11 | 1.389 |
| C11:C12 | 1.388 |
| C12:C13 | 1.389 |
| C13:C14 | 1.390 |
| C14:N15 | 1.333 |
| C6-C16 | 1.508 |
| C16:C17 | 1.392 |
| C17:C18 | 1.387 |
| C18:C19 | 1.389 |
| C19:N20 | 1.335 |
| N20:C21 | 1.334 |
| C5-C22 | 1.524 |
| C22-C23 | 1.521 |
| C23-S24 | 1.809 |
| S24-C3 | 1.834 |
| N15:C10 | 1.337 |
| C21:C16 | 1.396 |

| angle | value (degrees) |
| --- | --- |
| C1-O2-C3 | 113.5 |
| O2-C3-C4 | 108.1 |
| O2-C3-S24 | 109.9 |
| C4-C3-S24 | 111.1 |
| C3-C4-C5 | 112.5 |
| C4-C5-C6 | 110.3 |
| C4-C5-C22 | 112.2 |
| C6-C5-C22 | 113.3 |
| C5-C6-N7 | 111.1 |
| C5-C6-C16 | 113.7 |
| N7-C6-C16 | 110.4 |
| C6-N7-C8 | 121.5 |
| N7-C8-O9 | 124.3 |
| N7-C8-C10 | 113.9 |

### C[C@@H](c1nccnc1O)[C@H]1C[C@@H]2[C@H](C1)NC[C@@H]2N

| bond | length (Å) |
| --- | --- |
| C1-C2 | 1.528 |
| C2-C3 | 1.506 |
| C3:N4 | 1.326 |
| N4:C5 | 1.341 |
| C5:C6 | 1.379 |
| C6:N7 | 1.341 |
| N7:C8 | 1.316 |
| C8-O9 | 1.349 |
| C2-C10 | 1.529 |
| C10-C11 | 1.535 |
| C11-C12 | 1.532 |
| C12-C13 | 1.556 |
| C13-C14 | 1.526 |
| C13-N15 | 1.468 |
| N15-C16 | 1.463 |
| C16-C17 | 1.530 |
| C17-N18 | 1.459 |
| C8:C3 | 1.411 |
| C14-C10 | 1.531 |
| C17-C12 | 1.545 |

| angle | value (degrees) |
| --- | --- |
| C1-C2-C3 | 109.9 |
| C1-C2-C10 | 112.0 |
| C3-C2-C10 | 110.0 |
| C2-C3-N4 | 118.4 |
| C2-C3-C8 | 122.5 |
| N4-C3-C8 | 119.1 |
| C3-N4-C5 | 118.1 |
| N4-C5-C6 | 121.6 |
| C5-C6-N7 | 121.4 |
| C6-N7-C8 | 116.3 |
| N7-C8-O9 | 117.8 |
| N7-C8-C3 | 123.4 |
| O9-C8-C3 | 118.8 |
| C2-C10-C11 | 114.0 |

### C=CCC(=O)/C=C\c1ccc([N+](=O)[O-])cc1

| bond | length (Å) |
| --- | --- |
| C1=C2 | 1.332 |
| C2-C3 | 1.496 |
| C3-C4 | 1.520 |
| C4=O5 | 1.214 |
| C4-C6 | 1.492 |
| C6=C7 | 1.341 |
| C7-C8 | 1.469 |
| C8:C9 | 1.398 |
| C9:C10 | 1.388 |
| C10:C11 | 1.385 |
| C11-N12 | 1.469 |
| N12=O13 | 1.222 |
| N12-O14 | 1.222 |
| C11:C15 | 1.387 |
| C15:C16 | 1.386 |
| C16:C8 | 1.400 |

| angle | value (degrees) |
| --- | --- |
| C1-C2-C3 | 123.4 |
| C2-C3-C4 | 112.9 |
| C3-C4-O5 | 121.4 |
| C3-C4-C6 | 118.9 |
| O5-C4-C6 | 119.5 |
| C4-C6-C7 | 127.0 |
| C6-C7-C8 | 126.6 |
| C7-C8-C9 | 121.6 |
| C7-C8-C16 | 119.4 |
| C9-C8-C16 | 119.0 |
| C8-C9-C10 | 120.8 |
| C9-C10-C11 | 118.5 |
| C10-C11-N12 | 118.9 |
| C10-C11-C15 | 122.4 |

### CS(=O)(=O)c1ncc(CO)[nH]1

| bond | length (Å) |
| --- | --- |
| C1-S2 | 1.759 |
| S2=O3 | 1.436 |
| S2=O4 | 1.427 |
| S2-C5 | 1.757 |
| C5:N6 | 1.311 |
| N6:C7 | 1.373 |
| C7:C8 | 1.375 |
| C8-C9 | 1.488 |
| C9-O10 | 1.420 |
| C8:N11 | 1.369 |
| N11:C5 | 1.355 |

| angle | value (degrees) |
| --- | --- |
| C1-S2-O3 | 109.7 |
| C1-S2-O4 | 108.3 |
| C1-S2-C5 | 102.6 |
| O3-S2-O4 | 120.4 |
| O3-S2-C5 | 104.6 |
| O4-S2-C5 | 109.8 |
| S2-C5-N6 | 126.7 |
| S2-C5-N11 | 120.4 |
| N6-C5-N11 | 112.9 |
| C5-N6-C7 | 104.3 |
| N6-C7-C8 | 110.9 |
| C7-C8-C9 | 132.7 |
| C7-C8-N11 | 105.1 |
| C9-C8-N11 | 122.1 |